# Geometry of N#CNNc1nnon1, C2H2N6O, computed (isolated molecules, Å, at the energy minimum)

11
N#CNNc1nnon1
N -1.2807 -0.5937 2.5406
C 0.5653 0.1916 -0.5094
C -1.3960 -0.6459 1.3884
N 1.8968 0.0505 -0.8283
H -2.2044 -0.2018 -0.3822
N 0.2683 1.3870 -0.1010
H 0.0941 -1.7558 -0.6852
O 1.4702 2.0400 -0.1643
N -1.5182 -0.8016 0.0478
N -0.3270 -0.8404 -0.6885
N 2.4316 1.1700 -0.6180

Rotational constants (GHz): 3.912, 1.169, 1.032